Car cut from silicon, H68Si60, heated, 1.5 ps at each temperature, computed:

| temperature (K) | bonds left from before heating | pieces | outcome |
| --- | --- | --- | --- |
| 300 | 100% | 1 | holds its shape |
| 700 | 100% | 1 | holds its shape |
| 1100 | 100% | 1 | holds its shape |
| 1600 | 100% | 1 | holds its shape |
| 2200 | 100% | 1 | holds its shape |

Chain link cut from cubic boron nitride, B4H12N4, heated, 1.5 ps at each temperature:

| temperature (K) | bonds left from before heating | pieces | outcome |
| --- | --- | --- | --- |
| 300 | 100% | 1 | bends but holds |
| 700 | 100% | 1 | bends but holds |
| 1100 | 100% | 1 | bends but holds |
| 1600 | 86% | 2 | loses a piece |
| 2200 | 76% | 2 | loses a piece |

Pieces at the end of 1600 K: B4H10N4 and H2

House cut from table salt, Na16Cl16, heated, 1.5 ps at each temperature:

temperature (K)	bonds left from before heating	pieces	outcome
300	100%	1	holds its shape
700	95%	1	bends but holds
1100	74%	1	rearranges
1600	62%	1	loses its order
2200	41%	1	loses its order